Conformers, calculated (gas phase, atoms numbered as in the SMILES, hydrogens last, ±0.1 kcal/mol):

CCOc1nsc(C(=O)Oc2cn[nH]c2)c1F:

conformer  shape                                                                                           ΔE (kcal/mol)
1          C1-C2-O3-C4 179°; C2-O3-C4-N5 0°; S6-C7-C8-O9 1°; C7-C8-O10-C11 180°; C8-O10-C11-C12 -179°      0.00
2          C1-C2-O3-C4 180°; C2-O3-C4-N5 0°; S6-C7-C8-O9 -179°; C7-C8-O10-C11 -180°; C8-O10-C11-C12 -179°  0.13
3          C1-C2-O3-C4 80°; C2-O3-C4-N5 2°; S6-C7-C8-O9 1°; C7-C8-O10-C11 -180°; C8-O10-C11-C12 180°       0.43
4          C1-C2-O3-C4 80°; C2-O3-C4-N5 1°; S6-C7-C8-O9 177°; C7-C8-O10-C11 180°; C8-O10-C11-C12 177°      0.59
5          C1-C2-O3-C4 179°; C2-O3-C4-N5 0°; S6-C7-C8-O9 0°; C7-C8-O10-C11 180°; C8-O10-C11-C12 1°         1.27

CC#C/C(Cc1ccncc1)=N/O:

conformer  shape                                                     ΔE (kcal/mol)
1          C3-C4-C5-C6 77°; C4-C5-C6-C7 72°; C4-N12-O13-H23 -178°    0.00
2          C3-C4-C5-C6 84°; C4-C5-C6-C7 86°; C4-N12-O13-H23 -178°    0.03
3          C3-C4-C5-C6 76°; C4-C5-C6-C7 -118°; C4-N12-O13-H23 -177°  0.04
4          C3-C4-C5-C6 89°; C4-C5-C6-C7 98°; C4-N12-O13-H23 -179°    0.13

Cc1ccc(CO[C@@H]2[C@@H]3[C@@H](CC[C@H]3F)C[C@@H]2Cl)[nH]1:

conformer  shape                                                    ΔE (kcal/mol)
1          C4-C5-C6-O7 120°; C5-C6-O7-C8 -61°; C6-O7-C8-C9 -153°    0.00
2          C4-C5-C6-O7 -118°; C5-C6-O7-C8 60°; C6-O7-C8-C9 -176°    1.38
3          C4-C5-C6-O7 -128°; C5-C6-O7-C8 -163°; C6-O7-C8-C9 -174°  2.64
4          C4-C5-C6-O7 118°; C5-C6-O7-C8 -60°; C6-O7-C8-C9 -153°    3.09
5          C4-C5-C6-O7 140°; C5-C6-O7-C8 -66°; C6-O7-C8-C9 -89°     3.09

Cc1ccc(CO[C@@H]2[C@@H]3[C@H](CC[C@@H]3F)C[C@H]2Cl)[nH]1:

conformer  shape                                                  ΔE (kcal/mol)
1          C4-C5-C6-O7 83°; C5-C6-O7-C8 63°; C6-O7-C8-C9 -172°    0.00
2          C4-C5-C6-O7 136°; C5-C6-O7-C8 -64°; C6-O7-C8-C9 -89°   0.03
3          C4-C5-C6-O7 -129°; C5-C6-O7-C8 64°; C6-O7-C8-C9 -170°  0.21
4          C4-C5-C6-O7 133°; C5-C6-O7-C8 173°; C6-O7-C8-C9 -171°  1.20